**Isomers of C19H23N3O2 (calculated, gas phase, 298.15 K, ±1 kcal/mol)**

isomer: ΔH relative to the lowest isomer listed (kcal/mol)
O=C(N[C@H]1CCCCCCN1)c1cncc2c3c(ccc12)OCC3: 20.5
Cc1c(N)cc2c(C=O)c[nH]c2c1C#C[C@]1(C(C)C)CC[C@@H]1NO: 92.8
O=C(Cc1nccc([C@H](O)c2ccccc2)n1)[C@H]1CCCCCN1: 28.9
O=C(Nc1ccc2ccccc2c1)N[C@H]1CN[C@H]2OCCC[C@@H]2C1: 0.0